Relaxed molecules: computed positions (Å); atoms in no particular order

atom x y z
H1 -0.093 -2.173 1.150
H2 1.702 1.109 0.213
C3 1.358 1.872 0.916
H4 -1.404 -2.355 -1.400
C5 -0.754 0.903 1.200
H6 1.654 1.571 1.927
C7 -0.520 -1.767 -1.159
O8 -0.036 2.066 0.837
H9 1.827 2.821 0.674
C10 -0.757 -0.226 -1.287
H11 0.030 0.278 -1.846
H12 -1.727 0.087 -1.673
O13 0.534 -2.340 -1.896
C14 -0.317 -1.516 0.319
H15 -1.801 1.206 1.239
C16 -0.586 -0.204 0.221
H17 1.346 -1.899 -1.634
H18 -0.457 0.564 2.200

Bonds of each atom but hydrogen, with their lengths:
C3: H2 1.093, H6 1.096, O8 1.410, H9 1.086
C5: O8 1.414, H15 1.091, C16 1.487, H18 1.097
C7: H4 1.089, C10 1.564, O13 1.408, C14 1.513
O8: C3 1.410, C5 1.414
C10: C7 1.564, H11 1.089, H12 1.090, C16 1.518
O13: C7 1.408, H17 0.960
C14: H1 1.083, C7 1.513, C16 1.343
C16: C5 1.487, C10 1.518, C14 1.343

Double bond: C14=C16

C7 [C@H]: H4, O13, C10 anticlockwise seen from C14

SMILES: COCC1=C[C@H](O)C1

Atoms in the order of the SMILES: C3, O8, C5, C16, C14, C7, O13, C10


atom x y z
C1 3.463 -0.944 1.755
C2 -0.927 -0.772 0.328
C3 -0.395 1.535 0.946
H4 1.961 -2.363 -0.037
H5 -1.452 1.697 1.164
H6 -0.674 -1.798 0.580
H7 2.011 1.363 -0.365
H8 1.419 -1.008 -1.031
N9 -0.107 0.120 0.951
C10 -2.722 0.261 -3.027
C11 -1.979 -0.589 -0.507
H12 -0.188 2.011 -0.013
H13 -3.278 0.968 -3.643
C14 1.066 -0.366 1.646
H15 3.712 0.947 -0.174
H16 3.220 -1.945 2.116
H17 -2.477 -1.515 -0.787
P18 -2.615 0.899 -1.304
H19 2.832 1.682 1.168
C20 2.209 -1.351 -0.363
H21 4.415 -0.998 1.227
H22 3.138 -1.399 -0.933
H23 -4.770 -0.262 -1.054
H24 -4.544 0.997 0.175
H25 0.852 -1.375 2.009
H26 -4.974 1.452 -1.476
H27 0.205 2.017 1.716
H28 3.594 -0.293 2.621
C29 2.369 -0.414 0.830
C30 -4.398 0.749 -0.874
C31 2.749 0.979 0.337
H32 -1.720 0.159 -3.441
H33 -3.220 -0.710 -3.063
H34 1.227 0.266 2.524

Bonds of each atom but hydrogen, with their lengths:
C1: H16 1.091, H21 1.090, H28 1.091, C29 1.528
C2: H6 1.086, N9 1.362, C11 1.356
C3: H5 1.091, N9 1.444, H12 1.090, H27 1.089
N9: C2 1.362, C3 1.444, C14 1.447
C10: H13 1.090, P18 1.840, H32 1.089, H33 1.092
C11: C2 1.356, H17 1.088, P18 1.804
C14: N9 1.447, H25 1.093, C29 1.538, H34 1.094
P18: C10 1.840, C11 1.804, C30 1.840
C20: H4 1.092, H8 1.090, H22 1.091, C29 1.525
C29: C1 1.528, C14 1.538, C20 1.525, C31 1.526
C30: P18 1.840, H23 1.092, H24 1.088, H26 1.090
C31: H7 1.089, H15 1.091, H19 1.092, C29 1.526

Double bond: C2=C11

C2=C11 Z: N9 and P18 on the same side

SMILES: CN(/C=C\P(C)C)CC(C)(C)C

Atoms in the order of the SMILES: C3, N9, C2, C11, P18, C30, C10, C14, C29, C31, C1, C20


atom x y z
C1 -0.475 2.133 0.866
S2 -0.569 2.864 -0.787
O3 -1.615 3.845 -0.753
C4 0.213 -2.615 0.128
H5 0.648 -4.620 -0.384
C6 -0.019 -0.224 0.703
C7 -1.268 -2.835 0.257
H8 -1.132 1.955 -2.829
H9 2.244 1.224 -0.084
N10 0.434 1.045 1.007
C11 -1.078 1.531 -1.829
H12 -1.093 -0.333 0.793
H13 2.384 0.619 1.581
H14 2.039 2.332 1.271
H15 2.098 -3.476 -0.297
H16 -2.058 1.183 -1.514
H17 -1.613 -2.602 1.266
H18 -0.185 2.982 1.488
C19 0.746 -1.279 0.361
H20 -0.339 0.735 -1.789
O21 0.763 3.238 -1.173
H22 -1.520 -3.870 0.040
H23 -1.822 -2.197 -0.434
H24 -1.488 1.832 1.128
C25 1.032 -3.626 -0.202
C26 1.855 1.316 0.933
H27 1.816 -1.159 0.253

Bonds of each atom but hydrogen, with their lengths:
C1: S2 1.810, N10 1.425, H18 1.092, H24 1.089
S2: C1 1.810, O3 1.434, C11 1.767, O21 1.436
O3: S2 1.434
C4: C7 1.503, C19 1.457, C25 1.342
C6: N10 1.381, H12 1.083, C19 1.347
C7: C4 1.503, H17 1.092, H22 1.087, H23 1.092
N10: C1 1.425, C6 1.381, C26 1.449
C11: S2 1.767, H8 1.088, H16 1.087, H20 1.087
C19: C4 1.457, C6 1.347, H27 1.082
O21: S2 1.436
C25: C4 1.342, H5 1.081, H15 1.081
C26: H9 1.093, N10 1.449, H13 1.089, H14 1.086

Double bonds: S2=O3, S2=O21, C4=C25, C6=C19

C19=C6 E: C4 and N10 on opposite sides

SMILES: C=C(C)/C=C/N(C)CS(C)(=O)=O

Atoms in the order of the SMILES: C25, C4, C7, C19, C6, N10, C26, C1, S2, C11, O3, O21


atom x y z
H1 -0.442 -1.234 -0.770
C2 0.709 0.159 0.557
O3 1.808 -0.494 1.048
N4 0.561 1.413 0.949
F5 1.004 -2.572 0.994
C6 2.009 -1.767 0.648
C7 -2.351 1.076 -1.166
F8 2.153 -1.865 -0.673
C9 -1.119 0.841 -0.418
H10 -0.913 2.739 0.469
H11 -2.727 0.225 -1.752
O12 -2.928 2.143 -1.144
C13 -0.309 -0.276 -0.305
F14 3.110 -2.193 1.227
N15 -0.562 1.806 0.340

Bonds of each atom but hydrogen, with their lengths:
C2: O3 1.369, N4 1.322, C13 1.403
O3: C2 1.369, C6 1.349
N4: C2 1.322, N15 1.337
F5: C6 1.333
C6: O3 1.349, F5 1.333, F8 1.332, F14 1.315
C7: C9 1.460, H11 1.100, O12 1.213
F8: C6 1.332
C9: C7 1.460, C13 1.384, N15 1.348
O12: C7 1.213
C13: H1 1.073, C2 1.403, C9 1.384
F14: C6 1.315
N15: N4 1.337, C9 1.348, H10 1.005

Double bond: C7=O12
Aromatic bonds: C2:N4, C2:C13, N4:N15, C9:C13, C9:N15

SMILES: O=Cc1cc(OC(F)(F)F)n[nH]1

Atoms in the order of the SMILES: O12, C7, C9, C13, C2, O3, C6, F5, F8, F14, N4, N15


atom x y z
C1 0.098 1.708 -0.332
H2 1.937 -2.415 -0.165
H3 0.677 3.030 2.007
H4 -0.372 -1.148 2.280
O5 -2.521 0.413 -0.002
O6 -2.463 0.675 2.475
C7 -0.466 1.558 1.047
H8 3.298 -1.105 -1.629
H9 2.494 -3.254 -2.340
C10 -0.106 2.289 2.098
Si11 2.155 -2.037 -1.578
O12 0.689 0.489 -0.769
H13 -0.796 0.327 -2.203
H14 -1.811 -1.887 1.520
C15 -1.003 -1.168 1.397
S16 -1.796 0.398 1.237
H17 -0.690 2.007 -1.023
H18 -0.428 -1.381 0.501
H19 0.876 2.471 -0.320
H20 -0.605 2.173 3.049
C21 0.104 -0.143 -1.824
H22 0.103 -1.729 -3.128
C23 0.627 -1.276 -2.297

Bonds of each atom but hydrogen, with their lengths:
C1: C7 1.497, O12 1.423, H17 1.090, H19 1.090
O5: S16 1.436
O6: S16 1.433
C7: C1 1.497, C10 1.330, S16 1.775
C10: H3 1.082, C7 1.330, H20 1.080
Si11: H2 1.479, H8 1.476, H9 1.475, C23 1.852
O12: C1 1.423, C21 1.362
C15: H4 1.085, H14 1.089, S16 1.763, H18 1.086
S16: O5 1.436, O6 1.433, C7 1.775, C15 1.763
C21: O12 1.362, H13 1.084, C23 1.335
C23: Si11 1.852, C21 1.335, H22 1.082

Double bonds: O5=S16, O6=S16, C7=C10, C21=C23

C21=C23 Z: O12 and Si11 on the same side

SMILES: C=C(CO/C=C\[SiH3])S(C)(=O)=O

Atoms in the order of the SMILES: C10, C7, C1, O12, C21, C23, Si11, S16, C15, O5, O6


atom x y z
C1 -0.461 -0.954 2.456
H2 -0.723 -0.850 3.507
C3 -0.246 1.888 -0.027
O4 -1.258 -1.564 -0.370
O5 2.219 1.339 -1.895
C6 1.836 -1.158 -1.138
H7 -1.461 0.838 1.846
F8 0.811 -0.411 2.286
H9 0.394 1.786 0.845
H10 -0.412 -2.005 2.180
C11 -0.258 0.348 -1.983
H12 1.172 -2.003 -1.314
C13 -1.436 -0.212 1.570
H14 -0.542 1.213 -2.583
N15 -0.562 0.579 -0.599
H16 -1.154 2.429 0.241
H17 -2.427 -0.639 1.720
S18 1.515 0.113 -2.357
H19 0.307 2.450 -0.770
H20 1.674 -0.739 -0.146
C21 -1.083 -0.455 0.115
H22 2.877 -1.444 -1.259
H23 -0.780 -0.543 -2.325

Bonds of each atom but hydrogen, with their lengths:
C1: H2 1.088, F8 1.393, H10 1.088, C13 1.512
C3: H9 1.086, N15 1.463, H16 1.090, H19 1.083
O4: C21 1.223
O5: S18 1.487
C6: H12 1.089, S18 1.790, H20 1.089, H22 1.086
F8: C1 1.393
C11: H14 1.090, N15 1.436, S18 1.827, H23 1.088
C13: C1 1.512, H7 1.086, H17 1.089, C21 1.517
N15: C3 1.463, C11 1.436, C21 1.360
S18: O5 1.487, C6 1.790, C11 1.827
C21: O4 1.223, C13 1.517, N15 1.360

Double bonds: O4=C21, O5=S18

SMILES: CN(C[S@](C)=O)C(=O)CCF

Atoms in the order of the SMILES: C3, N15, C11, S18, C6, O5, C21, O4, C13, C1, F8


atom x y z
C1 -2.421 1.294 0.474
C2 0.773 1.484 0.164
H3 0.285 1.736 -0.767
O4 1.490 -2.946 -1.903
H5 -1.778 -0.646 1.256
H6 0.018 -0.767 -1.371
H7 1.443 2.231 0.561
C8 1.650 -2.007 -0.926
C9 -1.424 0.279 0.813
O10 -1.858 0.456 -0.540
C11 -0.016 0.649 1.126
H12 2.020 -0.167 0.934
H13 -2.106 2.330 0.427
H14 0.716 -2.715 -2.423
C15 1.128 0.029 0.353
C16 0.873 -0.944 -0.727
H17 2.511 -2.226 -0.311
H18 0.162 0.812 2.180
H19 -3.468 1.116 0.680

Bonds of each atom but hydrogen, with their lengths:
C1: C9 1.463, O10 1.431, H13 1.084, H19 1.082
C2: H3 1.081, H7 1.079, C11 1.498, C15 1.510
O4: C8 1.364, H14 0.961
C8: O4 1.364, C16 1.332, H17 1.081
C9: C1 1.463, H5 1.085, O10 1.432, C11 1.489
O10: C1 1.431, C9 1.432
C11: C2 1.498, C9 1.489, C15 1.513, H18 1.081
C15: C2 1.510, C11 1.513, H12 1.082, C16 1.476
C16: H6 1.085, C8 1.332, C15 1.476

Double bond: C8=C16

C8=C16 E: O4 and C15 on opposite sides

SMILES: O/C=C/[C@H]1C[C@H]1[C@H]1CO1

Atoms in the order of the SMILES: O4, C8, C16, C15, C2, C11, C9, C1, O10


atom x y z
H1 5.411 -0.067 -0.547
H2 0.459 0.839 -1.345
H3 -2.298 1.134 -2.102
H4 -2.763 -1.905 0.069
H5 -0.324 1.705 1.993
O6 3.565 -0.756 1.847
H7 -1.015 -1.697 -0.034
H8 -3.462 0.731 1.467
H9 1.275 0.046 1.497
C10 -1.016 1.083 0.286
O11 2.819 0.027 -1.427
C12 -1.932 -1.265 0.365
C13 0.316 0.700 -0.279
C14 -2.158 0.147 -0.166
H15 -4.302 0.071 0.057
H16 -1.867 -1.265 1.451
H17 4.866 -1.704 -0.801
C18 -3.472 0.701 0.380
O19 -1.016 1.107 1.702
H20 -3.652 1.712 0.010
C21 1.341 0.220 0.434
C22 -2.222 0.125 -1.693
H23 -1.349 -0.359 -2.131
C24 5.038 -0.952 -0.033
C25 2.614 -0.102 -0.236
C26 3.749 -0.630 0.657
H27 5.759 -1.305 0.697
H28 -1.259 2.082 -0.103
H29 -3.103 -0.431 -2.012

Bonds of each atom but hydrogen, with their lengths:
O6: C26 1.211
C10: C13 1.497, C14 1.544, O19 1.416, H28 1.099
O11: C25 1.215
C12: H4 1.090, H7 1.089, C14 1.525, H16 1.088
C13: H2 1.084, C10 1.497, C21 1.338
C14: C10 1.544, C12 1.525, C18 1.527, C22 1.528
C18: H8 1.087, C14 1.527, H15 1.091, H20 1.092
O19: H5 0.960, C10 1.416
C21: H9 1.079, C13 1.338, C25 1.474
C22: H3 1.091, C14 1.528, H23 1.090, H29 1.090
C24: H1 1.089, H17 1.089, C26 1.497, H27 1.085
C25: O11 1.215, C21 1.474, C26 1.538
C26: O6 1.211, C24 1.497, C25 1.538

Double bonds: O6=C26, O11=C25, C13=C21

C10 [C@H]: H28, O19, C14 anticlockwise seen from C13
C21=C13 E: C25 and C10 on opposite sides

SMILES: CC(=O)C(=O)/C=C/[C@H](O)C(C)(C)C

Atoms in the order of the SMILES: C24, C26, O6, C25, O11, C21, C13, C10, O19, C14, C12, C18, C22